# Computed conformers (isolated molecules, atoms numbered as in the SMILES, hydrogens last, ±0.4 kJ/mol)

## C[C@@H]([C@@H]1CSC[C@@H]1NCc1ccccn1)[C@@H]1C[C@@H]1C(F)F

| conformer | shape | energy above the lowest (kJ/mol) |
| --- | --- | --- |
| 1 | C1-C2-C3-C4 -46°; C6-C7-N8-C9 -53°; C7-N8-C9-C10 158°; N8-C9-C10-C11 141°; C1-C2-C16-C17 159°; hydrogen bond N8-H···N15 2.20 Å | 0.0 |
| 2 | C1-C2-C3-C4 -63°; C6-C7-N8-C9 87°; C7-N8-C9-C10 -68°; N8-C9-C10-C11 116°; C1-C2-C16-C17 6° | 3.5 |
| 3 | C1-C2-C3-C4 47°; C6-C7-N8-C9 167°; C7-N8-C9-C10 -172°; N8-C9-C10-C11 -127°; C1-C2-C16-C17 154° | 4.9 |
| 4 | C1-C2-C3-C4 25°; C6-C7-N8-C9 154°; C7-N8-C9-C10 -45°; N8-C9-C10-C11 -73°; C1-C2-C16-C17 157° | 8.9 |
| 5 | C1-C2-C3-C4 54°; C6-C7-N8-C9 61°; C7-N8-C9-C10 69°; N8-C9-C10-C11 40°; C1-C2-C16-C17 157° | 13.1 |

## C[C@@H]([C@@H]1CSC[C@@H]1NCc1ccccn1)[C@@H]1C[C@H]1C(F)F

| conformer | shape | energy above the lowest (kJ/mol) |
| --- | --- | --- |
| 1 | C1-C2-C3-C4 -53°; C6-C7-N8-C9 70°; C7-N8-C9-C10 79°; N8-C9-C10-C11 89°; C1-C2-C16-C17 146° | 0.0 |
| 2 | C1-C2-C3-C4 -56°; C6-C7-N8-C9 82°; C7-N8-C9-C10 -74°; N8-C9-C10-C11 125°; C1-C2-C16-C17 147° | 3.5 |
| 3 | C1-C2-C3-C4 -58°; C6-C7-N8-C9 81°; C7-N8-C9-C10 -177°; N8-C9-C10-C11 35°; C1-C2-C16-C17 146° | 11.3 |
| 4 | C1-C2-C3-C4 -42°; C6-C7-N8-C9 102°; C7-N8-C9-C10 -60°; N8-C9-C10-C11 110°; C1-C2-C16-C17 -59° | 14.0 |
| 5 | C1-C2-C3-C4 56°; C6-C7-N8-C9 70°; C7-N8-C9-C10 61°; N8-C9-C10-C11 -134°; C1-C2-C16-C17 153° | 16.9 |

## C[C@@H]([C@H]1CSC[C@H]1NCc1ccccn1)[C@@H]1C[C@H]1C(F)F

| conformer | shape | energy above the lowest (kJ/mol) |
| --- | --- | --- |
| 1 | C1-C2-C3-C4 -176°; C6-C7-N8-C9 -70°; C7-N8-C9-C10 -58°; N8-C9-C10-C11 130°; C1-C2-C16-C17 146° | 0.0 |
| 2 | C1-C2-C3-C4 -176°; C6-C7-N8-C9 -70°; C7-N8-C9-C10 97°; N8-C9-C10-C11 19°; C1-C2-C16-C17 147° | 2.9 |
| 3 | C1-C2-C3-C4 -177°; C6-C7-N8-C9 -67°; C7-N8-C9-C10 -55°; N8-C9-C10-C11 134°; C1-C2-C16-C17 21° | 5.2 |
| 4 | C1-C2-C3-C4 177°; C6-C7-N8-C9 52°; C7-N8-C9-C10 108°; N8-C9-C10-C11 43°; C1-C2-C16-C17 148° | 10.4 |
| 5 | C1-C2-C3-C4 73°; C6-C7-N8-C9 -170°; C7-N8-C9-C10 56°; N8-C9-C10-C11 80°; C1-C2-C16-C17 141° | 13.3 |

## C[C@@H]([C@@H]1CSC[C@@H]1/C=N\O)[C@H]1CSCS1

| conformer | shape | energy above the lowest (kJ/mol) |
| --- | --- | --- |
| 1 | C1-C2-C3-C4 -55°; C6-C7-C8-N9 127°; C8-N9-O10-H27 -179°; C1-C2-C11-C12 -60° | 0.0 |
| 2 | C1-C2-C3-C4 -26°; C6-C7-C8-N9 139°; C8-N9-O10-H27 -176°; C1-C2-C11-C12 173° | 2.4 |
| 3 | C1-C2-C3-C4 -59°; C6-C7-C8-N9 122°; C8-N9-O10-H27 180°; C1-C2-C11-C12 -66° | 4.1 |
| 4 | C1-C2-C3-C4 39°; C6-C7-C8-N9 146°; C8-N9-O10-H27 -178°; C1-C2-C11-C12 47° | 4.7 |
| 5 | C1-C2-C3-C4 45°; C6-C7-C8-N9 145°; C8-N9-O10-H27 -177°; C1-C2-C11-C12 57° | 7.2 |

## C[C@@H]([C@@H]1CSC[C@H]1/C=N/O)[C@@H]1CSCS1

| conformer | shape | energy above the lowest (kJ/mol) |
| --- | --- | --- |
| 1 | C1-C2-C3-C4 -58°; C6-C7-C8-N9 -114°; C8-N9-O10-H27 -178°; C1-C2-C11-C12 58° | 0.0 |
| 2 | C1-C2-C3-C4 70°; C6-C7-C8-N9 105°; C8-N9-O10-H27 -179°; C1-C2-C11-C12 177° | 1.4 |
| 3 | C1-C2-C3-C4 42°; C6-C7-C8-N9 -120°; C8-N9-O10-H27 -180°; C1-C2-C11-C12 -73° | 2.2 |
| 4 | C1-C2-C3-C4 66°; C6-C7-C8-N9 -122°; C8-N9-O10-H27 -179°; C1-C2-C11-C12 73° | 2.5 |
| 5 | C1-C2-C3-C4 65°; C6-C7-C8-N9 -122°; C8-N9-O10-H27 -179°; C1-C2-C11-C12 77° | 5.1 |

## C[C@@H]([C@@H]1CSc2ccsc21)[C@]12CCCC[C@@H]1CCCC2

| conformer | shape | energy above the lowest (kJ/mol) |
| --- | --- | --- |
| 1 | C1-C2-C3-C4 46°; C1-C2-C11-C12 156°; C2 on C11 axial; C20 on C11 equatorial; C17 on C16 equatorial; C2 on C11 axial; C12 on C11 equatorial; C15 on C16 equatorial | 0.0 |
| 2 | C1-C2-C3-C4 60°; C1-C2-C11-C12 -170°; C2 on C11 axial; C20 on C11 equatorial; C17 on C16 equatorial; C2 on C11 axial; C12 on C11 equatorial; C15 on C16 equatorial | 6.2 |
| 3 | C1-C2-C3-C4 46°; C1-C2-C11-C12 -70° | 17.6 |
| 4 | C1-C2-C3-C4 57°; C1-C2-C11-C12 -53° | 18.5 |
| 5 | C1-C2-C3-C4 -163°; C1-C2-C11-C12 162°; C2 on C11 axial; C20 on C11 equatorial; C17 on C16 equatorial; C2 on C11 axial; C12 on C11 equatorial; C15 on C16 equatorial | 20.0 |